Calculated positions (Å) and forces (eV/Å, ±0.009), distorted molecules. Atoms in the order of the SMILES, hydrogens last

C=C(/C=C\S(C)(=O)=O)CC#N

Energy above the relaxed shape: 5.200 eV

C1: at (-0.711, -1.294, 1.284); force (1.389, -9.678, 3.135)
C2: at (-1.092, -0.681, 0.312); force (-0.813, 10.337, 0.292)
C3: at (-1.135, 0.817, 0.485); force (1.595, 2.914, -0.796)
C4: at (-0.231, 1.747, 0.055); force (0.864, 2.398, 2.301)
S5: at (1.370, 1.393, -0.578); force (3.131, -3.781, -3.112)
C6: at (2.543, 0.542, 0.704); force (-6.493, -0.385, 1.148)
O7: at (2.110, 2.590, -1.003); force (-1.790, -1.222, 0.815)
O8: at (1.157, 0.252, -1.562); force (0.134, 2.852, 1.909)
C9: at (-1.589, -0.882, -0.885); force (-5.050, -5.715, -12.590)
C10: at (-1.940, -2.372, -1.154); force (1.946, -7.111, -0.259)
N11: at (-1.874, -3.612, -1.306); force (-0.815, 7.482, 0.872)
H12: at (-0.222, -1.021, 2.111); force (1.250, 1.589, 2.927)
H13: at (-0.779, -2.415, 1.126); force (0.243, 1.026, 0.623)
H14: at (-1.970, 1.414, 0.841); force (-0.627, -1.009, 0.407)
H15: at (-0.212, 2.920, 0.414); force (-0.640, -3.075, -1.163)
H16: at (1.931, -0.443, 1.039); force (1.658, 2.500, -0.550)
H17: at (3.440, 0.335, 0.297); force (2.688, -0.599, -1.890)
H18: at (2.593, 1.344, 1.408); force (0.253, -0.045, 1.089)
H19: at (-0.848, -0.757, -1.877); force (-1.559, 0.473, 2.937)
H20: at (-2.694, -0.603, -1.341); force (2.639, 1.048, 1.904)

COCc1ccc(OC)o1

Energy above the relaxed shape: 9.279 eV

C1: at (2.617, 1.325, -1.345); force (-3.325, 1.729, -0.657)
O2: at (2.561, 1.572, 0.112); force (1.991, -1.482, -3.769)
C3: at (1.310, 1.815, 0.485); force (-2.525, -3.725, 7.439)
C4: at (0.147, 0.688, 0.491); force (1.525, 14.143, -7.628)
C5: at (-1.008, 0.915, -0.392); force (1.098, -4.757, 3.319)
C6: at (-1.862, -0.260, -0.248); force (11.048, 5.128, 7.909)
C7: at (-0.685, -0.896, 0.738); force (-28.819, -16.541, -8.400)
O8: at (-0.727, -2.179, 1.062); force (-2.613, -3.158, -0.079)
C9: at (-1.998, -2.975, 0.723); force (1.318, 0.922, -0.982)
O10: at (0.248, -0.456, 0.965); force (21.917, 8.322, 7.275)
H11: at (3.635, 1.282, -1.653); force (0.628, -1.311, 0.025)
H12: at (1.721, 0.618, -1.764); force (2.780, 0.782, 1.342)
H13: at (2.307, 2.273, -1.908); force (0.119, -0.618, 1.033)
H14: at (1.421, 1.887, 1.691); force (-0.050, 0.508, -2.354)
H15: at (0.875, 2.695, 0.202); force (-1.118, 2.272, -1.353)
H16: at (-1.316, 1.700, -0.954); force (0.036, 2.647, -1.289)
H17: at (-2.377, -0.921, -0.651); force (-4.997, -5.083, -3.992)
H18: at (-1.670, -3.896, 1.176); force (-0.885, -0.189, 0.799)
H19: at (-2.072, -3.339, -0.413); force (0.161, 1.743, 2.088)
H20: at (-2.926, -2.400, 1.123); force (1.710, -1.332, -0.728)

CN(/C=C/B(O)O)Cc1ccncc1

Energy above the relaxed shape: 0.411 eV

C1: at (1.308, 0.178, -2.268); force (1.652, -0.338, -0.405)
N2: at (0.270, 0.567, -1.381); force (-0.218, -0.243, 0.205)
C3: at (0.460, 1.575, -0.504); force (1.364, 1.366, -0.349)
C4: at (-0.276, 1.947, 0.551); force (-0.328, 0.561, 1.219)
B5: at (0.103, 3.208, 1.391); force (0.093, 0.009, -0.568)
O6: at (1.173, 3.999, 0.984); force (-0.744, -1.126, -0.151)
O7: at (-0.592, 3.627, 2.510); force (1.014, 0.460, -0.507)
C8: at (-0.839, -0.333, -1.225); force (0.172, 0.730, 0.871)
C9: at (-0.628, -1.478, -0.293); force (2.523, -0.614, 1.473)
C10: at (-1.397, -2.597, -0.288); force (-2.490, -0.511, -1.187)
C11: at (-1.190, -3.652, 0.595); force (1.062, 0.985, -0.320)
N12: at (-0.169, -3.655, 1.446); force (-0.980, -1.579, 0.652)
C13: at (0.614, -2.602, 1.492); force (-0.427, 0.092, -1.242)
C14: at (0.466, -1.560, 0.619); force (-0.325, 2.654, -0.597)
H15: at (1.887, -0.720, -1.916); force (-0.511, 0.649, -0.151)
H16: at (2.046, 1.010, -2.370); force (-0.678, -0.653, -0.018)
H17: at (0.898, -0.073, -3.249); force (0.063, 0.115, 0.025)
H18: at (1.334, 2.238, -0.729); force (-0.729, -0.822, 0.008)
H19: at (-1.108, 1.337, 0.874); force (-0.154, -0.113, 0.005)
H20: at (1.294, 4.711, 1.592); force (0.157, 0.699, 0.519)
H21: at (-1.300, 3.064, 2.764); force (-0.653, -0.588, 0.152)
H22: at (-1.648, 0.272, -0.825); force (-0.404, -0.016, -0.202)
H23: at (-1.095, -0.712, -2.184); force (-0.422, -0.271, -0.875)
H24: at (-2.261, -2.620, -0.989); force (0.599, -0.261, 0.566)
H25: at (-1.805, -4.512, 0.549); force (-0.495, -0.698, 0.111)
H26: at (1.412, -2.643, 2.170); force (0.981, 0.091, 0.904)
H27: at (1.104, -0.670, 0.726); force (-0.122, -0.580, -0.140)

NC[C@@H](CCF)C1CCC1

Energy above the relaxed shape: 0.501 eV

N1: at (0.883, 0.166, 2.872); force (1.437, 1.541, -2.294)
C2: at (0.392, -0.561, 1.661); force (0.848, 1.984, 1.181)
C3: at (-0.014, 0.436, 0.580); force (-1.325, -2.174, -0.874)
C4: at (1.081, 1.344, 0.136); force (0.830, 0.020, -1.591)
C5: at (2.383, 0.716, -0.401); force (-0.694, 0.754, 2.239)
F6: at (3.086, 0.204, 0.709); force (0.233, 0.034, -0.226)
C7: at (-0.567, -0.450, -0.611); force (-0.957, 3.227, 0.844)
C8: at (-1.887, -1.191, -0.451); force (-0.512, -0.760, 1.421)
C9: at (-2.289, -0.790, -1.858); force (0.580, -0.377, -0.728)
C10: at (-1.241, 0.342, -1.783); force (0.457, -0.182, -0.440)
H11: at (0.880, -0.402, 3.668); force (0.165, -1.016, 1.207)
H12: at (1.878, 0.510, 2.692); force (-1.919, -0.862, 0.476)
H13: at (-0.455, -1.112, 1.952); force (-1.183, -0.717, 0.379)
H14: at (1.126, -1.253, 1.308); force (0.529, -0.458, -0.521)
H15: at (-0.885, 1.035, 0.918); force (0.581, -0.220, 0.069)
H16: at (1.340, 2.017, 0.920); force (0.314, 0.583, 0.626)
H17: at (0.726, 1.952, -0.697); force (-0.227, 0.185, 0.015)
H18: at (3.004, 1.475, -0.846); force (0.221, 0.166, -0.234)
H19: at (2.231, -0.103, -1.040); force (-0.254, -0.919, -1.020)
H20: at (0.177, -1.063, -0.983); force (1.574, -1.418, -0.746)
H21: at (-2.532, -0.667, 0.295); force (0.454, -0.490, -0.398)
H22: at (-1.811, -2.272, -0.202); force (-0.283, 0.682, -0.105)
H23: at (-1.990, -1.541, -2.589); force (0.162, -0.059, 0.038)
H24: at (-3.318, -0.580, -2.064); force (-0.577, 0.423, 0.041)
H25: at (-1.684, 1.258, -1.428); force (-0.152, 0.343, 0.274)
H26: at (-0.639, 0.591, -2.677); force (-0.308, -0.291, 0.368)

COCCSCc1ccco1

Energy above the relaxed shape: 2.035 eV

C1: at (-1.704, -1.581, 2.128); force (-3.923, -0.942, -2.124)
O2: at (-2.095, -0.555, 1.187); force (-0.174, -0.570, -0.229)
C3: at (-1.099, 0.434, 1.031); force (3.246, -2.906, 1.580)
C4: at (-1.439, 1.389, -0.010); force (-1.356, -0.464, -2.546)
S5: at (-0.294, 2.703, -0.251); force (1.325, -0.015, -0.484)
C6: at (0.787, 1.905, -1.528); force (-2.574, 0.419, -3.837)
C7: at (1.191, 0.522, -1.362); force (3.085, -0.131, 3.450)
C8: at (0.981, -0.763, -1.706); force (-4.699, 2.044, -4.337)
C9: at (1.721, -1.657, -0.985); force (0.654, -2.120, -0.018)
C10: at (2.462, -0.878, -0.211); force (4.301, 0.647, 4.558)
O11: at (2.206, 0.436, -0.329); force (-0.847, -0.344, -1.123)
H12: at (-2.610, -2.371, 2.211); force (2.205, 1.817, -0.476)
H13: at (-1.642, -1.113, 3.032); force (0.524, 0.946, 2.734)
H14: at (-0.806, -2.037, 1.833); force (1.183, -0.738, -0.387)
H15: at (-0.041, -0.124, 0.860); force (-2.134, 1.229, -0.097)
H16: at (-0.910, 0.931, 1.977); force (-0.210, 0.382, 0.377)
H17: at (-2.380, 1.874, 0.236); force (-0.237, -0.079, -0.065)
H18: at (-1.571, 0.842, -1.011); force (-0.012, 0.778, 1.336)
H19: at (0.143, 1.832, -2.582); force (1.340, 0.577, 2.497)
H20: at (1.620, 2.588, -1.752); force (-0.248, -0.351, 0.345)
H21: at (0.191, -0.866, -2.522); force (1.245, -0.702, 1.229)
H22: at (1.773, -2.732, -1.094); force (-0.040, 0.287, 0.093)
H23: at (3.350, -1.075, 0.619); force (-2.653, 0.235, -2.475)

O=C(O)/C(Cc1cccs1)=N/O

Energy above the relaxed shape: 0.261 eV

O1: at (1.616, 1.569, -1.611); force (1.559, -0.443, 0.225)
C2: at (0.442, 1.666, -1.604); force (-2.568, 0.568, -0.489)
O3: at (-0.160, 2.851, -1.849); force (-1.256, -0.236, 0.023)
C4: at (-0.512, 0.490, -1.386); force (1.005, 1.118, -0.106)
C5: at (0.113, -0.778, -1.033); force (-0.471, -1.969, 0.695)
C6: at (0.352, -0.895, 0.455); force (0.020, 0.210, 0.239)
C7: at (1.486, -0.504, 1.122); force (-1.540, -0.769, 1.029)
C8: at (1.386, -0.669, 2.541); force (-1.404, -0.256, -0.398)
C9: at (0.138, -1.136, 2.916); force (0.657, 0.031, -0.817)
S10: at (-0.871, -1.446, 1.552); force (0.492, 0.339, -0.003)
N11: at (-1.747, 0.756, -1.487); force (-0.351, 0.942, -0.187)
O12: at (-2.583, -0.293, -1.241); force (2.096, -1.533, 0.409)
H13: at (-1.156, 2.740, -1.868); force (1.566, -0.160, 0.159)
H14: at (1.073, -0.906, -1.505); force (0.199, 0.178, -0.363)
H15: at (-0.554, -1.602, -1.346); force (0.356, 0.321, 0.028)
H16: at (2.304, -0.102, 0.626); force (1.356, 0.582, -0.764)
H17: at (2.152, -0.439, 3.244); force (0.402, 0.138, 0.281)
H18: at (-0.242, -1.366, 3.888); force (0.023, -0.036, 0.364)
H19: at (-3.426, 0.055, -1.361); force (-2.144, 0.976, -0.330)

CCCO/C=C/C(C)(C)C

Energy above the relaxed shape: 6.876 eV

C1: at (-1.930, -1.730, 3.559); force (0.910, 4.525, -5.910)
C2: at (-0.566, -0.806, 3.611); force (-2.029, -3.676, -3.883)
C3: at (-0.313, -0.220, 2.137); force (-4.041, 2.875, 4.629)
O4: at (-0.167, -1.203, 1.317); force (0.810, -3.580, -3.772)
C5: at (0.145, -0.876, 0.020); force (-0.517, -12.836, 4.704)
C6: at (0.318, 0.132, -0.549); force (-0.055, 19.360, -4.053)
C7: at (0.551, 0.748, -1.995); force (2.358, -3.194, 4.772)
C8: at (0.700, -0.499, -2.720); force (12.501, 4.367, -3.833)
C9: at (-0.551, 1.503, -2.465); force (-3.930, -0.113, -2.930)
C10: at (1.813, 1.609, -1.993); force (1.444, -0.957, 6.956)
H11: at (-2.162, -1.934, 4.494); force (-1.018, -2.122, 4.080)
H12: at (-1.827, -2.497, 2.720); force (-0.297, 0.725, 1.762)
H13: at (-2.779, -0.949, 3.241); force (1.590, -1.763, 0.331)
H14: at (0.194, -1.592, 3.872); force (-0.082, 1.565, 0.043)
H15: at (-0.776, -0.004, 4.223); force (0.223, 1.450, 1.802)
H16: at (0.508, 0.366, 2.287); force (2.699, 1.789, -0.242)
H17: at (-1.160, 0.532, 1.780); force (1.155, -1.402, 1.025)
H18: at (0.444, -1.741, -0.585); force (-0.590, -0.586, 0.687)
H19: at (0.044, 1.294, 0.095); force (0.754, -3.424, -1.124)
H20: at (1.657, -1.219, -2.507); force (-1.794, 1.978, 0.613)
H21: at (0.059, -1.134, -2.799); force (-8.335, -6.498, -0.918)
H22: at (1.140, -0.183, -3.748); force (-1.378, -0.754, 0.757)
H23: at (-0.198, 1.918, -3.443); force (-0.891, -0.613, 0.154)
H24: at (-1.569, 0.880, -2.543); force (2.294, 1.260, -0.210)
H25: at (-0.809, 2.378, -1.958); force (-0.161, 1.246, 1.504)
H26: at (2.122, 1.858, -2.903); force (0.972, 1.310, -3.953)
H27: at (2.767, 0.999, -1.509); force (-2.466, 1.331, -1.121)
H28: at (1.737, 2.582, -1.271); force (-0.125, -2.264, -1.872)

C=C(C)[C@@H](C=O)CC

Energy above the relaxed shape: 0.991 eV

C1: at (1.665, 0.319, -1.446); force (-0.043, 0.013, 0.019)
C2: at (0.696, -0.267, -0.739); force (0.053, -0.031, -0.016)
C3: at (0.805, -1.685, -0.258); force (-0.025, 0.032, -0.018)
C4: at (-0.591, 0.463, -0.418); force (0.090, 0.073, 0.027)
C5: at (-1.676, -0.118, -1.301); force (-0.074, -0.035, 0.028)
O6: at (-2.663, -0.682, -0.897); force (0.034, 0.020, -0.011)
C7: at (-0.976, 0.427, 1.057); force (-0.122, -0.049, 0.306)
C8: at (0.085, 1.059, 1.946); force (-1.102, -0.125, 3.394)
H9: at (2.572, -0.210, -1.701); force (0.013, -0.012, -0.003)
H10: at (1.575, 1.344, -1.779); force (0.003, 0.004, -0.004)
H11: at (1.710, -2.153, -0.635); force (0.016, -0.008, -0.008)
H12: at (0.825, -1.726, 0.831); force (0.001, -0.009, 0.024)
H13: at (-0.054, -2.277, -0.580); force (-0.001, -0.002, 0.002)
H14: at (-0.465, 1.501, -0.743); force (0.005, 0.004, -0.011)
H15: at (-1.493, -0.010, -2.386); force (0.017, 0.007, 0.002)
H16: at (-1.164, -0.605, 1.355); force (0.008, 0.019, -0.009)
H17: at (-1.927, 0.947, 1.175); force (-0.004, -0.001, -0.008)
H18: at (1.036, 0.534, 1.864); force (-0.067, -0.029, 0.297)
H19: at (0.260, 2.098, 1.664); force (-0.095, 0.037, 0.287)
H20: at (-0.313, 1.036, 3.303); force (1.295, 0.094, -4.298)